Bond lengths and angles (computed, gas phase, atoms numbered as in the SMILES, hydrogens last):

c1[nH]cc2c1CO[C@H](OCNNc1nnsn1)S[C@@H]1CCN[C@@H]21:

bond	length (Å)
C1:N2	1.366
N2:C3	1.372
C3:C4	1.371
C4:C5	1.431
C5-C6	1.486
C6-O7	1.444
O7-C8	1.384
C8-O9	1.401
O9-C10	1.422
C10-N11	1.440
N11-N12	1.404
N12-C13	1.367
C13:N14	1.378
N14:N15	1.290
N15:S16	1.653
S16:N17	1.624
C8-S18	1.828
S18-C19	1.811
C19-C20	1.527
C20-C21	1.523
C21-N22	1.469
N22-C23	1.480
C5:C1	1.374
N17:C13	1.316
C23-C19	1.561
C23-C4	1.498

angle	value (degrees)
N2-C1-C5	108.0
C1-N2-C3	109.7
N2-C3-C4	108.0
C3-C4-C5	107.1
C3-C4-C23	125.9
C5-C4-C23	127.0
C4-C5-C6	126.9
C4-C5-C1	107.1
C6-C5-C1	126.0
C5-C6-O7	109.5
C6-O7-C8	116.3
O7-C8-O9	113.6
O7-C8-S18	115.3
O9-C8-S18	102.8

c1[nH]cc2c1COCN2:

bond	length (Å)
C1:N2	1.366
N2:C3	1.378
C3:C4	1.374
C4:C5	1.420
C5-C6	1.496
C6-O7	1.426
O7-C8	1.402
C8-N9	1.456
C5:C1	1.375
N9-C4	1.405

angle	value (degrees)
N2-C1-C5	107.7
C1-N2-C3	110.3
N2-C3-C4	106.8
C3-C4-C5	108.1
C3-C4-N9	131.2
C5-C4-N9	120.6
C4-C5-C6	120.6
C4-C5-C1	107.1
C6-C5-C1	132.3
C5-C6-O7	109.6
C6-O7-C8	111.6
O7-C8-N9	110.0
C8-N9-C4	110.1

c1[nH]cc2cc3c(cc12)CCN3:

bond	length (Å)
C1:N2	1.363
N2:C3	1.369
C3:C4	1.386
C4:C5	1.427
C5:C6	1.364
C6:C7	1.436
C7:C8	1.359
C8:C9	1.425
C7-C10	1.507
C10-C11	1.533
C11-N12	1.468
C9:C1	1.387
C9:C4	1.441
N12-C6	1.405

angle	value (degrees)
N2-C1-C9	107.1
C1-N2-C3	111.5
N2-C3-C4	107.2
C3-C4-C5	132.4
C3-C4-C9	106.9
C5-C4-C9	120.7
C4-C5-C6	116.8
C5-C6-C7	122.8
C5-C6-N12	128.5
C7-C6-N12	108.7
C6-C7-C8	121.7
C6-C7-C10	107.7
C8-C7-C10	130.6
C7-C8-C9	117.7

c1[nH]nc2c1[C@H]1CCCC[C@H]1N2:

bond	length (Å)
C1:N2	1.362
N2:N3	1.366
N3:C4	1.318
C4:C5	1.404
C5-C6	1.500
C6-C7	1.535
C7-C8	1.523
C8-C9	1.524
C9-C10	1.523
C10-C11	1.519
C11-N12	1.485
C5:C1	1.372
C11-C6	1.558
N12-C4	1.396

angle	value (degrees)
N2-C1-C5	105.8
C1-N2-N3	113.9
N2-N3-C4	101.9
N3-C4-C5	114.4
N3-C4-N12	133.5
C5-C4-N12	112.0
C4-C5-C6	108.0
C4-C5-C1	104.0
C6-C5-C1	147.4
C5-C6-C7	110.8
C5-C6-C11	99.2
C7-C6-C11	112.4
C6-C7-C8	112.6
C7-C8-C9	109.8

c1[nH]nc2c1[C@H]1CCCCC[C@@H]1N2:

bond	length (Å)
C1:N2	1.362
N2:N3	1.367
N3:C4	1.318
C4:C5	1.400
C5-C6	1.497
C6-C7	1.526
C7-C8	1.533
C8-C9	1.532
C9-C10	1.530
C10-C11	1.526
C11-C12	1.518
C12-N13	1.484
C5:C1	1.372
C12-C6	1.560
N13-C4	1.392

angle	value (degrees)
N2-C1-C5	105.7
C1-N2-N3	113.8
N2-N3-C4	101.8
N3-C4-C5	114.5
N3-C4-N13	133.2
C5-C4-N13	112.2
C4-C5-C6	109.1
C4-C5-C1	104.2
C6-C5-C1	146.7
C5-C6-C7	115.5
C5-C6-C12	101.0
C7-C6-C12	114.3
C6-C7-C8	115.1
C7-C8-C9	115.8

c1[nH]nc2c1C[C@H]1CCCC[C@H]21:

bond	length (Å)
C1:N2	1.363
N2:N3	1.354
N3:C4	1.322
C4:C5	1.407
C5-C6	1.503
C6-C7	1.546
C7-C8	1.515
C8-C9	1.533
C9-C10	1.532
C10-C11	1.532
C11-C12	1.516
C5:C1	1.373
C12-C7	1.544
C12-C4	1.494

angle	value (degrees)
N2-C1-C5	105.5
C1-N2-N3	113.9
N2-N3-C4	102.7
N3-C4-C5	113.3
N3-C4-C12	136.0
C5-C4-C12	110.6
C4-C5-C6	110.6
C4-C5-C1	104.5
C6-C5-C1	144.9
C5-C6-C7	100.0
C6-C7-C8	120.1
C6-C7-C12	105.7
C8-C7-C12	110.4
C7-C8-C9	108.5